## Enthalpies of homolysis, calculated (gas phase, 298.15 K, from a machine-learned potential, ±0.6 kcal/mol)

### NCNc1cccc(-c2ccccc2)c1

bond: radicals formed | enthalpy of homolysis (kcal/mol)
- C-C: NCNc1c[c]ccc1 + [c]1ccccc1 (phenyl radical) | 117.8
- C-H: NCNc1cc[c]c(-c2ccccc2)c1 + [H] (hydrogen atom) | 113.6
- C-H: NCNc1cccc(-c2cc[c]cc2)c1 + [H] (hydrogen atom) | 112.8
- C-H: NCNc1cccc(-c2c[c]ccc2)c1 + [H] (hydrogen atom) | 112.5
- C-H: NCNc1cccc(-c2[c]cccc2)c1 + [H] (hydrogen atom) | 112.4
- C-H: NCNc1c[c]cc(-c2ccccc2)c1 + [H] (hydrogen atom) | 112.4
- C-H: NCNc1[c]ccc(-c2ccccc2)c1 + [H] (hydrogen atom) | 112.3
- C-H: NCNc1[c]c(-c2ccccc2)ccc1 + [H] (hydrogen atom) | 111.8
- N-H: [NH]CNc1cccc(-c2ccccc2)c1 + [H] (hydrogen atom) | 101.5
- C-N: [NH]CN + [c]1cccc(-c2ccccc2)c1 | 100.4
- C-H: N[CH]Nc1cccc(-c2ccccc2)c1 + [H] (hydrogen atom) | 90.6
- N-H: NC[N]c1cccc(-c2ccccc2)c1 + [H] (hydrogen atom) | 88.9
- C-N: [NH2] (amino radical) + [CH2]Nc1cccc(-c2ccccc2)c1 | 80.1
- C-N: [CH2]N + [NH]c1cccc(-c2ccccc2)c1 | 69.4

### Fc1c(Cl)cccc1C(F)(F)F

- C-F: [F] (fluorine atom) + FC(F)(F)c1[c]c(Cl)ccc1 | 124.5
- C-F: F[C](F)c1cccc(Cl)c1F + [F] (fluorine atom) | 119.6
- C-H: Fc1c(C(F)(F)F)[c]ccc1Cl + [H] (hydrogen atom) | 115.0
- C-H: Fc1c(Cl)[c]ccc1C(F)(F)F + [H] (hydrogen atom) | 114.9
- C-H: Fc1c(Cl)c[c]cc1C(F)(F)F + [H] (hydrogen atom) | 114.3
- C-C: Fc1[c]cccc1Cl + F[C](F)F | 109.5
- C-Cl: Fc1[c]cccc1C(F)(F)F + [Cl] (chlorine atom) | 96.4